Enthalpies of isomers of C6H7NS (computed, isolated molecules, 298.15 K, from a machine-learned potential, ±1.5 kJ/mol)

isomer: ΔH relative to the lowest isomer listed (kJ/mol)
C#CC[C@@H](C#N)SC: 193.6
CSCC#CCC#N: 191.0
C#CC[C@@H](C#N)CS: 174.3
C=NCc1cccs1: 80.8
C/N=C/c1cccs1: 45.9
SCc1ccncc1: 0.0